## Bond strengths of N#CCNC(=O)OCC=O (computed, gas phase, 298.15 K, ±0.5 kcal/mol)

| bond | radicals formed | bond dissociation enthalpy (kcal/mol) |
| --- | --- | --- |
| C-C | [C]#N + [CH2]NC(=O)OCC=O | 110.4 |
| C-N | [CH2]C#N + [NH]C(=O)OCC=O | 85.5 |
| C-N | N#CC[NH] + O=[C]OCC=O | 103.2 |
| C-O | N#CCN[C]=O + [O]CC=O | 100.6 |
| C-O | N#CCNC([O])=O + [CH2]C=O | 82.1 |
| C-C | [CH2]OC(=O)NCC#N + [CH]=O | 81.3 |
| C-H | N#C[CH]NC(=O)OCC=O + [H] | 85.8 |
| N-H | N#CC[N]C(=O)OCC=O + [H] | 108.9 |
| C-H | N#CCNC(=O)O[CH]C=O + [H] | 88.9 |
| C-H | N#CCNC(=O)OC[C]=O + [H] | 89.7 |